# Conformers, calculated (isolated molecules, atoms numbered as in the SMILES, hydrogens last, ±0.4 kJ/mol)

## C#Cc1cc(C)cc(NOCOC2CCCCC2)c1

conformer	shape	relative energy (kJ/mol)
1	C7-C8-N9-O10 -29°; C8-N9-O10-C11 156°; N9-O10-C11-O12 69°; O10-C11-O12-C13 69°; C11-O12-C13-C14 -94°; O12 on C13 equatorial	0.0
2	C7-C8-N9-O10 153°; C8-N9-O10-C11 149°; N9-O10-C11-O12 69°; O10-C11-O12-C13 69°; C11-O12-C13-C14 -95°; O12 on C13 equatorial	0.5
3	C7-C8-N9-O10 -27°; C8-N9-O10-C11 160°; N9-O10-C11-O12 69°; O10-C11-O12-C13 75°; C11-O12-C13-C14 -148°; O12 on C13 equatorial	0.6
4	C7-C8-N9-O10 -155°; C8-N9-O10-C11 -130°; N9-O10-C11-O12 -69°; O10-C11-O12-C13 107°; C11-O12-C13-C14 -154°; O12 on C13 equatorial	5.3
5	C7-C8-N9-O10 -159°; C8-N9-O10-C11 -113°; N9-O10-C11-O12 173°; O10-C11-O12-C13 -68°; C11-O12-C13-C14 169°; O12 on C13 equatorial	7.1

## C#Cc1cc(C=C)cc(OC(=O)[C@H]2CCS[C@H](C(=O)O)C2)c1

conformer	shape	relative energy (kJ/mol)
1	C4-C5-C6-C7 3°; C8-C9-O10-C11 -112°; C9-O10-C11-O12 1°; O10-C11-C13-C14 69°; S16-C17-C18-O19 -87°; C11 on C13 equatorial; C18 on C17 axial	0.0
2	C4-C5-C6-C7 7°; C8-C9-O10-C11 120°; C9-O10-C11-O12 -1°; O10-C11-C13-C14 -173°; S16-C17-C18-O19 -112°; C11 on C13 axial; C18 on C17 equatorial	8.7
3	C4-C5-C6-C7 176°; C8-C9-O10-C11 65°; C9-O10-C11-O12 8°; O10-C11-C13-C14 37°; S16-C17-C18-O19 -91°	10.5
4	C4-C5-C6-C7 177°; C8-C9-O10-C11 122°; C9-O10-C11-O12 -2°; O10-C11-C13-C14 175°; S16-C17-C18-O19 -105°	18.0
5	C4-C5-C6-C7 -4°; C8-C9-O10-C11 -113°; C9-O10-C11-O12 3°; O10-C11-C13-C14 81°; S16-C17-C18-O19 -105°	19.0

## C#Cc1cc(/C=N\[C@H](N)c2cccc(C)c2)cnn1

conformer	shape	relative energy (kJ/mol)
1	C4-C5-C6-N7 -40°; C6-N7-C8-N9 -140°; N7-C8-N9-H24 -61°; N7-C8-C10-C11 -163°	0.0
2	C4-C5-C6-N7 -107°; C6-N7-C8-N9 179°; N7-C8-N9-H24 -69°; N7-C8-C10-C11 49°	1.9
3	C4-C5-C6-N7 42°; C6-N7-C8-N9 -95°; N7-C8-N9-H24 -165°; N7-C8-C10-C11 -139°	3.3
4	C4-C5-C6-N7 43°; C6-N7-C8-N9 -95°; N7-C8-N9-H24 -167°; N7-C8-C10-C11 42°	3.5
5	C4-C5-C6-N7 -139°; C6-N7-C8-N9 -98°; N7-C8-N9-H24 -169°; N7-C8-C10-C11 -142°	5.2

## C#Cc1cc(/C=N\O[C@H](O)c2ccccc2)ns1

conformer	shape	relative energy (kJ/mol)
1	C4-C5-C6-N7 -1°; C6-N7-O8-C9 180°; N7-O8-C9-O10 -66°; O8-C9-O10-H23 64°; O8-C9-C11-C12 -56°	0.0
2	C4-C5-C6-N7 -2°; C6-N7-O8-C9 180°; N7-O8-C9-O10 -67°; O8-C9-O10-H23 65°; O8-C9-C11-C12 -54°	0.0
3	C4-C5-C6-N7 -1°; C6-N7-O8-C9 179°; N7-O8-C9-O10 -65°; O8-C9-O10-H23 62°; O8-C9-C11-C12 -76°	0.1
4	C4-C5-C6-N7 0°; C6-N7-O8-C9 178°; N7-O8-C9-O10 -65°; O8-C9-O10-H23 62°; O8-C9-C11-C12 82°	0.4
5	C4-C5-C6-N7 2°; C6-N7-O8-C9 178°; N7-O8-C9-O10 -65°; O8-C9-O10-H23 61°; O8-C9-C11-C12 78°	0.6